A relaxed molecule, calculated positions (Å). Atoms in the order of the SMILES, hydrogens last

N#CC[C@H](O)/C=C/C(=O)C(=O)O

Bonds of each atom but hydrogen, with their lengths:
N1: C2 1.156
C2: N1 1.156, C3 1.460
C3: C2 1.460, C4 1.541, H13 1.088, H14 1.089
C4: C3 1.541, O5 1.412, C6 1.493, H15 1.093
O5: C4 1.412, H16 0.962
C6: C4 1.493, C7 1.336, H17 1.084
C7: C6 1.336, C8 1.469, H18 1.081
C8: C7 1.469, O9 1.215, C10 1.538
O9: C8 1.215
C10: C8 1.538, O11 1.199, O12 1.328
O11: C10 1.199
O12: C10 1.328, H19 0.970

C4 [C@H]: H15, O5, C6 anticlockwise seen from C3
C6=C7 E: C4 and C8 on opposite sides

Positions:
N1 -4.714 -0.643 0.447
C2 -3.598 -0.515 0.721
C3 -2.163 -0.391 0.961
C4 -1.400 -0.603 -0.361
O5 -1.690 -1.869 -0.914
C6 0.069 -0.575 -0.098
C7 0.850 0.473 -0.373
C8 2.283 0.432 -0.052
O9 2.862 -0.498 0.474
C10 3.108 1.676 -0.421
O11 2.624 2.651 -0.924
O12 4.395 1.546 -0.119
H13 -1.945 0.593 1.371
H14 -1.857 -1.147 1.683
H15 -1.669 0.200 -1.052
H16 -2.626 -1.903 -1.134
H17 0.495 -1.463 0.356
H18 0.478 1.372 -0.843
H19 4.497 0.665 0.275